Conformers (calculated, gas phase, atoms numbered as in the SMILES, hydrogens last, ±0.1 kcal/mol)

C=CC(C=C)N/C=C/C(C)(C)C:

{"conformer": "1", "shape": "C1-C2-C3-C4 112°; C2-C3-C4-C5 115°; C2-C3-N6-C7 -82°; C3-N6-C7-C8 17°; C7-C8-C9-C10 -120°", "delta_e_kcal_per_mol": 0.00}
{"conformer": "2", "shape": "C1-C2-C3-C4 118°; C2-C3-C4-C5 -15°; C2-C3-N6-C7 -70°; C3-N6-C7-C8 -9°; C7-C8-C9-C10 -3°", "delta_e_kcal_per_mol": 0.48}
{"conformer": "3", "shape": "C1-C2-C3-C4 -104°; C2-C3-C4-C5 122°; C2-C3-N6-C7 -79°; C3-N6-C7-C8 14°; C7-C8-C9-C10 -119°", "delta_e_kcal_per_mol": 0.65}
{"conformer": "4", "shape": "C1-C2-C3-C4 -113°; C2-C3-C4-C5 -106°; C2-C3-N6-C7 -65°; C3-N6-C7-C8 -140°; C7-C8-C9-C10 -3°", "delta_e_kcal_per_mol": 0.68}
{"conformer": "5", "shape": "C1-C2-C3-C4 -12°; C2-C3-C4-C5 118°; C2-C3-N6-C7 165°; C3-N6-C7-C8 151°; C7-C8-C9-C10 3°", "delta_e_kcal_per_mol": 0.71}

C=CC(C=C)N/C=C\C(C)(C)C:

{"conformer": "1", "shape": "C1-C2-C3-C4 13°; C2-C3-C4-C5 -121°; C2-C3-N6-C7 -163°; C3-N6-C7-C8 -160°; C7-C8-C9-C10 -178°", "delta_e_kcal_per_mol": 0.00}
{"conformer": "2", "shape": "C1-C2-C3-C4 -112°; C2-C3-C4-C5 -107°; C2-C3-N6-C7 -64°; C3-N6-C7-C8 -152°; C7-C8-C9-C10 -177°", "delta_e_kcal_per_mol": 0.35}
{"conformer": "3", "shape": "C1-C2-C3-C4 132°; C2-C3-C4-C5 119°; C2-C3-N6-C7 -168°; C3-N6-C7-C8 -151°; C7-C8-C9-C10 -178°", "delta_e_kcal_per_mol": 0.56}
{"conformer": "4", "shape": "C1-C2-C3-C4 13°; C2-C3-C4-C5 -120°; C2-C3-N6-C7 -163°; C3-N6-C7-C8 -154°; C7-C8-C9-C10 -1°", "delta_e_kcal_per_mol": 0.63}

C=CC(C=C)N/C=C/[C@H]1CO1:

{"conformer": "1", "shape": "C1-C2-C3-C4 -9°; C2-C3-C4-C5 111°; C2-C3-N6-C7 -168°; C3-N6-C7-C8 13°; C7-C8-C9-C10 -69°", "delta_e_kcal_per_mol": 0.00}
{"conformer": "2", "shape": "C1-C2-C3-C4 -114°; C2-C3-C4-C5 8°; C2-C3-N6-C7 -67°; C3-N6-C7-C8 -14°; C7-C8-C9-C10 -73°", "delta_e_kcal_per_mol": 0.15}
{"conformer": "3", "shape": "C1-C2-C3-C4 119°; C2-C3-C4-C5 -12°; C2-C3-N6-C7 -71°; C3-N6-C7-C8 153°; C7-C8-C9-C10 -70°", "delta_e_kcal_per_mol": 0.40}
{"conformer": "4", "shape": "C1-C2-C3-C4 -123°; C2-C3-C4-C5 119°; C2-C3-N6-C7 -176°; C3-N6-C7-C8 145°; C7-C8-C9-C10 -68°", "delta_e_kcal_per_mol": 0.43}
{"conformer": "5", "shape": "C1-C2-C3-C4 -131°; C2-C3-C4-C5 9°; C2-C3-N6-C7 159°; C3-N6-C7-C8 -15°; C7-C8-C9-C10 -74°", "delta_e_kcal_per_mol": 1.04}

C=CC(C=C)N/C=C/CC(C)=O:

{"conformer": "1", "shape": "C1-C2-C3-C4 9°; C2-C3-C4-C5 -112°; C2-C3-N6-C7 171°; C3-N6-C7-C8 -15°; C7-C8-C9-C10 -106°", "delta_e_kcal_per_mol": 0.00}
{"conformer": "2", "shape": "C1-C2-C3-C4 -118°; C2-C3-C4-C5 121°; C2-C3-N6-C7 -64°; C3-N6-C7-C8 -144°; C7-C8-C9-C10 111°", "delta_e_kcal_per_mol": 0.05}
{"conformer": "3", "shape": "C1-C2-C3-C4 -106°; C2-C3-C4-C5 -112°; C2-C3-N6-C7 177°; C3-N6-C7-C8 -144°; C7-C8-C9-C10 110°", "delta_e_kcal_per_mol": 0.15}
{"conformer": "4", "shape": "C1-C2-C3-C4 122°; C2-C3-C4-C5 -104°; C2-C3-N6-C7 162°; C3-N6-C7-C8 15°; C7-C8-C9-C10 107°", "delta_e_kcal_per_mol": 0.50}
{"conformer": "5", "shape": "C1-C2-C3-C4 -113°; C2-C3-C4-C5 -106°; C2-C3-N6-C7 -64°; C3-N6-C7-C8 -143°; C7-C8-C9-C10 -129°", "delta_e_kcal_per_mol": 0.53}